Acidities of O=C(OCBr)C(O)CO (computed, isolated molecules, 298.15 K, from a machine-learned potential, ±0.5 kcal/mol)

ion formed: atom | deprotonation enthalpy (kcal/mol)
O=C(OCBr)[C-](O)CO: C | 352.4
O=C(OCBr)C([O-])CO: O | 353.2
O=C(OCBr)C(O)C[O-]: O | 354.0